Calculated reaction thermochemistry (gas phase, 298.15 K, from a machine-learned potential, ±3 kJ/mol)

reaction: type; reaction enthalpy (kJ/mol)
- CN(C)COc1ccco1 + chlorine (ClCl) -> CN(C)C(Cl)Oc1ccco1 + hydrogen chloride (Cl): chlorination of a saturated carbon; -136
- CN(C)COc1ccco1 + nitric acid (O[N+](=O)[O-]) -> CN(C)COc1ccc([N+](=O)[O-])o1 + water (O): nitration of the aromatic ring with nitric acid; -113